# Conformers (computed, gas phase, atoms numbered as in the SMILES, hydrogens last, from a machine-learned potential, ±0.1 kcal/mol)

## N#Cc1ccc(C(=C=O)CC(F)(F)F)cc1

conformer: shape | relative energy (kcal/mol)
1: C5-C6-C7-C8 -173°; C6-C7-C10-C11 -90°; C7-C10-C11-F12 179° | 0.00
2: C5-C6-C7-C8 0°; C6-C7-C10-C11 -180°; C7-C10-C11-F12 180° | 1.13

## N#Cc1ccc(C(=C=O)CCC(=O)O)cc1

1: C5-C6-C7-C8 -178°; C6-C7-C10-C11 76°; C7-C10-C11-C12 70°; C10-C11-C12-O13 11°; C11-C12-O14-H23 -179° | 0.00
2: C5-C6-C7-C8 171°; C6-C7-C10-C11 -72°; C7-C10-C11-C12 175°; C10-C11-C12-O13 -7°; C11-C12-O14-H23 180° | 1.23
3: C5-C6-C7-C8 -171°; C6-C7-C10-C11 72°; C7-C10-C11-C12 -171°; C10-C11-C12-O13 9°; C11-C12-O14-H23 -179° | 1.24
4: C5-C6-C7-C8 4°; C6-C7-C10-C11 179°; C7-C10-C11-C12 72°; C10-C11-C12-O13 10°; C11-C12-O14-H23 -179° | 1.86

## N#Cc1ccc(CC(=C=O)c2cccs2)cc1

1: C5-C6-C7-C8 -149°; C6-C7-C8-C9 -114°; C7-C8-C11-C12 0° | 0.00
2: C5-C6-C7-C8 34°; C6-C7-C8-C9 -121°; C7-C8-C11-C12 -155° | 0.17
3: C5-C6-C7-C8 -71°; C6-C7-C8-C9 115°; C7-C8-C11-C12 137° | 0.22
4: C5-C6-C7-C8 -61°; C6-C7-C8-C9 119°; C7-C8-C11-C12 149° | 0.24
5: C5-C6-C7-C8 91°; C6-C7-C8-C9 112°; C7-C8-C11-C12 123° | 0.27

## N#Cc1ccc(CC(F)=C=O)cc1

1: C5-C6-C7-C8 -88°; C6-C7-C8-F9 180° | 0.00
2: C5-C6-C7-C8 61°; C6-C7-C8-F9 64° | 0.37
3: C5-C6-C7-C8 -94°; C6-C7-C8-F9 -64° | 0.44

## NC(=C=O)CC=O

1: H8-N1-C2-C3 -34°; N1-C2-C5-C6 62°; C2-C5-C6-O7 4° | 0.00
2: H8-N1-C2-C3 73°; N1-C2-C5-C6 -60°; C2-C5-C6-O7 138° | 1.15
3: H8-N1-C2-C3 -72°; N1-C2-C5-C6 70°; C2-C5-C6-O7 137° | 1.56

## NC(=C=O)CS

1: H7-N1-C2-C3 63°; N1-C2-C5-S6 63°; C2-C5-S6-H11 -61° | 0.00
2: H7-N1-C2-C3 30°; N1-C2-C5-S6 -64°; C2-C5-S6-H11 -68° | 0.33
3: H7-N1-C2-C3 36°; N1-C2-C5-S6 -71°; C2-C5-S6-H11 148° | 1.53